Bonds broken and formed, computed (isolated molecules, 298.15 K, bond dissociation enthalpies in kcal/mol, from a machine-learned potential, ±0.5 kcal/mol)

CC(=O)Nc1cscc1F + ClCl -> Cl + CC(=O)Nc1c(F)csc1Cl: ΔH -20.8 kcal/mol
  broken: H-C in CC(=O)Nc1cscc1F 118.8, Cl-Cl in ClCl 57.8
  formed: H-Cl in Cl 103.0, C-Cl in CC(=O)Nc1c(F)csc1Cl 94.4